Bonds broken and formed, computed (isolated molecules, 298.15 K, bond dissociation enthalpies in kJ/mol, machine-learned potential, ±2 kJ/mol)

CC(=O)OCCCCS + chlorine, ClCl → CC(=O)OCl + SCCCCCl: ΔH 63.8 kJ/mol
  broken: O-C in CC(=O)OCCCCS 374.9, Cl-Cl in chlorine, ClCl 242.0
  formed: O-Cl in CC(=O)OCl 196.7, C-Cl in SCCCCCl 356.4